Electron affinities of radicals, calculated (isolated molecules, 298.15 K, ±1.9 kJ/mol):

| radical | anion | electron affinity (kJ/mol) |
| --- | --- | --- |
| CS(=O)[C]1C=CCC1 | CS(=O)[C-]1C=CCC1 | 128.0 |
| [CH2]S(=O)C1C=CCC1 | [CH2-]S(=O)C1C=CCC1 | 169.3 |